# Calculated proton affinities (isolated molecules, 298.15 K, machine-learned potential, ±0.03 eV)

## CSc1c(C(=NO)C(C)=O)c(NN)cc2c(P(C)CF)noc12

ion formed: atom, proton affinity (eV)
- CSc1c(C(=NO)C(C)=O)c(N[NH3+])cc2c(P(C)CF)noc12: N, 9.765
- CSc1c(C(=NO)C(C)=O)c(NN)cc2c(P(C)CF)[nH+]oc12: N, 9.657
- CSc1c(C(=NO)C(C)=O)c([NH2+]N)cc2c(P(C)CF)noc12: N, 9.608
- CSc1c(C(=[NH+]O)C(C)=O)c(NN)cc2c(P(C)CF)noc12: N, 9.561
- CSc1c(C(=NO)C(C)=O)c(NN)cc2c([PH+](C)CF)noc12: P, 9.506
- C[SH+]c1c(C(=NO)C(C)=O)c(NN)cc2c(P(C)CF)noc12: S, 8.837

## CSc1c(C(C)(C)C)nc(C)c(C(N)(F)F)c1C(C)=O

- CSc1c(C(C)(C)C)[nH+]c(C)c(C(N)(F)F)c1C(C)=O: N, 9.957
- CSc1c(C(C)(C)C)nc(C)c(C([NH3+])(F)F)c1C(C)=O: N, 9.146
- C[SH+]c1c(C(C)(C)C)nc(C)c(C(N)(F)F)c1C(C)=O: S, 8.623

## CSc1c(C(C)=O)cc(OC(C)C(N)=O)c2c(C(N)=O)cccc12

- CSc1c(C(C)=O)cc(OC(C)C(N)=O)c2c(C(N)=[OH+])cccc12: O, 9.943
- CSc1c(C(C)=[OH+])cc(OC(C)C(N)=O)c2c(C(N)=O)cccc12: O, 9.335
- C[SH+]c1c(C(C)=O)cc(OC(C)C(N)=O)c2c(C(N)=O)cccc12: S, 9.189

## CSc1c(CCO)cccc1C(F)F

- C[SH+]c1c(CCO)cccc1C(F)F: S, 8.799

## CSc1c(Cl)c(C=NO)c2ncnnc2c1N

- CSc1c(Cl)c(C=[NH+]O)c2ncnnc2c1N: N, 9.824
- CSc1c(Cl)c(C=NO)c2[nH+]cnnc2c1N: N, 9.786
- CSc1c(Cl)c(C=NO)c2nc[nH+]nc2c1N: N, 9.581
- CSc1c(Cl)c(C=NO)c2ncn[nH+]c2c1N: N, 9.126
- CSc1c(Cl)c(C=NO)c2ncnnc2c1[NH3+]: N, 8.925
- C[SH+]c1c(Cl)c(C=NO)c2ncnnc2c1N: S, 8.554

## CSc1c[nH]nn1

- CSc1c[nH]n[nH+]1: N, 9.404
- CSc1c[nH][nH+]n1: N, 8.877
- C[SH+]c1c[nH]nn1: S, 8.488

## CSc1cc(C(O)(c2cccc(F)c2)C(C)C)nc(C#N)n1

- CSc1cc(C(O)(c2cccc(F)c2)C(C)C)[nH+]c(C#N)n1: N, 9.479
- CSc1cc(C(O)(c2cccc(F)c2)C(C)C)nc(C#N)[nH+]1: N, 9.156
- CSc1cc(C(O)(c2cccc(F)c2)C(C)C)nc(C#[NH+])n1: N, 8.382
- C[SH+]c1cc(C(O)(c2cccc(F)c2)C(C)C)nc(C#N)n1: S, 8.124